Calculated isomers of C7H7NO4 (gas phase, 298.15 K, machine-learned potential, ±0.5 kcal/mol):

isomer	ΔH relative to the lowest isomer listed (kcal/mol)
COC(=O)[C@H]1C[C@H](C#N)OC1=O	23.0
CC(=O)O[C@H]1C[C@H](C#N)C(=O)O1	13.4
CC(=O)O[C@H]1C[C@H](C#N)OC1=O	21.4
COC(=O)[C@H]1C[C@H](C#N)C(=O)O1	22.8
C=C[C@H]1C(=O)NC(=O)[C@@H]1C(=O)O	0.0